Reaction energies (computed, gas phase, 298.15 K, ±1.8 to 4 kJ/mol):

reaction	type	ΔH (kJ/mol)	Gibbs energy of reaction (kJ/mol)	log10 K
tetrahydrofuran, C1CCOC1 + chlorine, ClCl → ClC1CCOC1 + hydrogen chloride, Cl	chlorination of a saturated carbon	-127.1	-126.0	22.1
tetrahydrofuran, C1CCOC1 + chlorine, ClCl → ClC1CCCO1 + hydrogen chloride, Cl	chlorination of a saturated carbon	-149.7	-148.4	26.0
CCC(F)F + chlorine, ClCl → FC(F)CCCl + hydrogen chloride, Cl	chlorination of a saturated carbon	-115.4	-113.5	19.9
CCC(F)F + methane, C → ethane, CC + CC(F)F	exchange of groups with methane	10.0	6.8	-1.2
CCC(F)F + chlorine, ClCl → CC(Cl)C(F)F + hydrogen chloride, Cl	chlorination of a saturated carbon	-116.2	-113.3	19.8
CS(=O)(=O)CNC(=O)NCCc1ccccc1 + methane, C → CCNC(=O)NCS(C)(=O)=O + toluene, Cc1ccccc1	exchange of groups with methane	19.2	2.0	-0.3
CS(=O)(=O)CNC(=O)NCCc1ccccc1 + nitric acid, O[N+](=O)[O-] → CS(=O)(=O)CNC(=O)NCCc1cccc([N+](=O)[O-])c1 + water, O	nitration of the aromatic ring with nitric acid	-123.5	-114.3	20.0
CS(=O)(=O)CNC(=O)NCCc1ccccc1 + water, O → CS(=O)(=O)CNC(=O)O + NCCc1ccccc1	hydrolysis of the C(=O)-N bond	28.8	16.7	-2.9
CS(=O)(=O)CNC(=O)NCCc1ccccc1 + nitric acid, O[N+](=O)[O-] → CS(=O)(=O)CNC(=O)NCCc1ccccc1[N+](=O)[O-] + water, O	nitration of the aromatic ring with nitric acid	-115.7	-106.1	18.6
CS(=O)(=O)CNC(=O)NCCc1ccccc1 + methane, C → ethylbenzene, CCc1ccccc1 + CNC(=O)NCS(C)(=O)=O	exchange of groups with methane	28.4	10.6	-1.9
CS(=O)(=O)CNC(=O)NCCc1ccccc1 + chlorine, ClCl → CS(=O)(=O)CNC(=O)NC(Cl)Cc1ccccc1 + hydrogen chloride, Cl	chlorination of a saturated carbon	-124.4	-120.7	21.2
CS(=O)(=O)CNC(=O)NCCc1ccccc1 + chlorine, ClCl → CS(=O)(=O)CNC(=O)NCC(Cl)c1ccccc1 + hydrogen chloride, Cl	chlorination of a saturated carbon	-123.7	-121.5	21.3
CS(=O)(=O)CNC(=O)NCCc1ccccc1 + water, O → CS(=O)(=O)CN + O=C(O)NCCc1ccccc1	hydrolysis of the C(=O)-N bond	19.5	7.8	-1.4
Nc1csc(Cl)n1 + nitric acid, O[N+](=O)[O-] → Nc1nc(Cl)sc1[N+](=O)[O-] + water, O	nitration of the aromatic ring with nitric acid	-130.7	-125.0	21.9
Nc1csc(Cl)n1 + chlorine, ClCl → Nc1nc(Cl)sc1Cl + hydrogen chloride, Cl	chlorination of the aromatic ring	-105.7	-104.1	18.2
CC(C)(C)C1C=CCC=C1 + hydrogen chloride, Cl → CC(C)(C)C1C=CCC(Cl)C1	addition of hydrogen chloride to the C=C bond	-58.5	-12.2	2.1
CC(C)(C)C1C=CCC=C1 + hydrogen, [H][H] → CC(C)(C)C1C=CCCC1	hydrogenation of the C=C bond	-107.7	-69.6	12.2
CC(C)(C)C1C=CCC=C1 + chlorine, ClCl → CC(C)(C)C1(Cl)C=CCC=C1 + hydrogen chloride, Cl	chlorination of a saturated carbon	-132.4	-128.6	22.5
CC(C)(C)C1C=CCC=C1 + chlorine, ClCl → CC(C)(CCl)C1C=CCC=C1 + hydrogen chloride, Cl	chlorination of a saturated carbon	-122.6	-119.3	20.9
CC(C)(C)C1C=CCC=C1 + bromine, BrBr → CC(C)(C)C1C=CCC(Br)C1Br	addition of bromine to the C=C bond	-107.5	-55.9	9.8
CC(C)(C)C1C=CCC=C1 + hydrogen bromide, Br → CC(C)(C)C1C=CCC(Br)C1	addition of hydrogen bromide to the C=C bond	-66.4	-19.9	3.5
CC(C)(C)C1C=CCC=C1 + water, O → CC(C)(C)C1C=CCCC1O	addition of water to the C=C bond	-28.4	22.7	-4.0
CC(C)(C)C1C=CCC=C1 + hydrogen chloride, Cl → CC(C)(C)C1C=CCCC1Cl	addition of hydrogen chloride to the C=C bond	-49.8	-1.4	0.2
C=CC(OCC=CO)C(=O)O + water, O → C=CC(OCC(O)CO)C(=O)O	addition of water to the C=C bond	-28.3	18.8	-3.3
C=CC(OCC=CO)C(=O)O + hydrogen, [H][H] → C=CC(OCCCO)C(=O)O	hydrogenation of the C=C bond	-92.4	-58.1	10.2
C=CC(OCC=CO)C(=O)O + 1,3-butadiene, C=CC=C → O=C(O)C(OCC=CO)C1CC=CCC1	Diels-Alder reaction with 1,3-butadiene	-165.7	-106.1	18.6
C=CC(OCC=CO)C(=O)O + hydrogen chloride, Cl → O=C(O)C(CCCl)OCC=CO	addition of hydrogen chloride to the C=C bond	-58.7	-13.0	2.3
C=CC(OCC=CO)C(=O)O + methanol, CO → C=CC(OCC=CO)C(=O)OC + water, O	esterification with methanol	-23.1	-18.1	3.2
C=CC(OCC=CO)C(=O)O + bromine, BrBr → O=C(O)C(OCC=CO)C(Br)CBr	addition of bromine to the C=C bond	-111.8	-64.0	11.2
C=CC(OCC=CO)C(=O)O + hydrogen bromide, Br → C=CC(OCCC(O)Br)C(=O)O	addition of hydrogen bromide to the C=C bond	-62.5	-19.5	3.4
C=CC(OCC=CO)C(=O)O + hydrogen chloride, Cl → CC(Cl)C(OCC=CO)C(=O)O	addition of hydrogen chloride to the C=C bond	-63.6	-20.8	3.6
CN(CC(C)(C)C)C(=O)CS + water, O → CNCC(C)(C)C + O=C(O)CS	hydrolysis of the C(=O)-N bond	32.3	20.4	-3.6
CN(CC(C)(C)C)C(=O)CS + chlorine, ClCl → CN(CC(C)(C)C)C(=O)C(S)Cl + hydrogen chloride, Cl	chlorination of a saturated carbon	-110.8	-106.6	18.7
CN(CC(C)(C)C)C(=O)CS + methane, C → isobutane, CC(C)C + CCN(C)C(=O)CS	exchange of groups with methane	21.9	8.1	-1.4
CN(CC(C)(C)C)C(=O)CS + chlorine, ClCl → CC(C)(C)CN(CCl)C(=O)CS + hydrogen chloride, Cl	chlorination of a saturated carbon	-126.4	-124.1	21.7
O=C1OCCC1c1cccs1 + chlorine, ClCl → O=C1OCCC1c1ccc(Cl)s1 + hydrogen chloride, Cl	chlorination of the aromatic ring	-105.7	-104.4	18.3
O=C1OCCC1c1cccs1 + nitric acid, O[N+](=O)[O-] → O=C1OCCC1c1cc([N+](=O)[O-])cs1 + water, O	nitration of the aromatic ring with nitric acid	-119.0	-113.9	19.9
O=C1OCCC1c1cccs1 + chlorine, ClCl → O=C1OCCC1c1sccc1Cl + hydrogen chloride, Cl	chlorination of the aromatic ring	-117.9	-116.3	20.4
O=C1OCCC1c1cccs1 + nitric acid, O[N+](=O)[O-] → O=C1OCCC1c1sccc1[N+](=O)[O-] + water, O	nitration of the aromatic ring with nitric acid	-123.9	-116.4	20.4
O=C1OCCC1c1cccs1 + chlorine, ClCl → O=C1OCC(Cl)C1c1cccs1 + hydrogen chloride, Cl	chlorination of a saturated carbon	-118.8	-116.7	20.4
O=C1OCCC1c1cccs1 + chlorine, ClCl → O=C1OCCC1(Cl)c1cccs1 + hydrogen chloride, Cl	chlorination of a saturated carbon	-115.3	-111.8	19.6
Cc1ccc(NC(N)=S)cc1 + nitric acid, O[N+](=O)[O-] → Cc1ccc(NC(N)=S)c([N+](=O)[O-])c1 + water, O	nitration of the aromatic ring with nitric acid	-117.2	-110.2	19.3
Cc1ccc(NC(N)=S)cc1 + chlorine, ClCl → Cc1ccc(NC(N)=S)cc1Cl + hydrogen chloride, Cl	chlorination of the aromatic ring	-123.7	-118.8	20.8
Cc1ccc(NC(N)=S)cc1 + nitric acid, O[N+](=O)[O-] → Cc1ccc(NC(N)=S)cc1[N+](=O)[O-] + water, O	nitration of the aromatic ring with nitric acid	-114.4	-104.9	18.4
Cc1ccc(NC(N)=S)cc1 + chlorine, ClCl → NC(=S)Nc1ccc(CCl)cc1 + hydrogen chloride, Cl	chlorination of a saturated carbon	-112.3	-107.5	18.8
Cc1ccc(NC(N)=S)cc1 + chlorine, ClCl → Cc1ccc(NC(N)=S)c(Cl)c1 + hydrogen chloride, Cl	chlorination of the aromatic ring	-120.0	-117.0	20.5
CC(=O)C=C(O)Br + hydrogen, [H][H] → CC(O)C=C(O)Br	hydrogenation of the C=O bond	-5.5	26.5	-4.6
CC(=O)C=C(O)Br + bromine, BrBr → CC(=O)C(Br)C(O)(Br)Br	addition of bromine to the C=C bond	-48.5	0.2	-0.0
CC(=O)C=C(O)Br + hydrogen cyanide, C#N → CC(O)(C#N)C=C(O)Br	addition of hydrogen cyanide to the carbonyl group	15.4	59.8	-10.5
CC(=O)C=C(O)Br + hydrogen chloride, Cl → CC(=O)CC(O)(Cl)Br	addition of hydrogen chloride to the C=C bond	-14.9	31.1	-5.4
CC(=O)C=C(O)Br + 1,3-butadiene, C=CC=C → CC(=O)C1CC=CCC1(O)Br	Diels-Alder reaction with 1,3-butadiene	-145.8	-82.7	14.5
CC(=O)C=C(O)Br + hydroxylamine, NO → CC(C=C(O)Br)=NO + water, O	oxime formation	-29.4	-22.8	4.0
CC(=O)C=C(O)Br + chlorine, ClCl → O=C(C=C(O)Br)CCl + hydrogen chloride, Cl	chlorination of a saturated carbon	-102.2	-98.2	17.2
CC(=O)C=C(O)Br + hydrogen bromide, Br → CC(=O)CC(O)(Br)Br	addition of hydrogen bromide to the C=C bond	-17.6	28.4	-5.0
FC(F)(F)CNc1cccc(C2CC2)c1 + chlorine, ClCl → FC(F)(F)CNc1cccc(C2CC2Cl)c1 + hydrogen chloride, Cl	chlorination of a saturated carbon	-116.7	-113.9	19.9
FC(F)(F)CNc1cccc(C2CC2)c1 + methane, C → CC(F)(F)F + CNc1cccc(C2CC2)c1	exchange of groups with methane	1.0	-6.8	1.2
FC(F)(F)CNc1cccc(C2CC2)c1 + chlorine, ClCl → FC(F)(F)CNc1cc(C2CC2)ccc1Cl + hydrogen chloride, Cl	chlorination of the aromatic ring	-128.4	-125.4	22.0
FC(F)(F)CNc1cccc(C2CC2)c1 + nitric acid, O[N+](=O)[O-] → O=[N+]([O-])c1ccc(NCC(F)(F)F)cc1C1CC1 + water, O	nitration of the aromatic ring with nitric acid	-122.6	-114.9	20.1
FC(F)(F)CNc1cccc(C2CC2)c1 + hydrogen, [H][H] → CC(C)c1cccc(NCC(F)(F)F)c1	opening of the three-membered ring with hydrogen	-153.3	-119.7	21.0
FC(F)(F)CNc1cccc(C2CC2)c1 + methane, C → CCNc1cccc(C2CC2)c1 + fluoroform, FC(F)F	exchange of groups with methane	27.8	19.0	-3.3
FC(F)(F)CNc1cccc(C2CC2)c1 + hydrogen, [H][H] → CCCc1cccc(NCC(F)(F)F)c1	opening of the three-membered ring with hydrogen	-150.8	-117.4	20.6
FC(F)(F)CNc1cccc(C2CC2)c1 + chlorine, ClCl → FC(F)(F)CNc1ccc(Cl)c(C2CC2)c1 + hydrogen chloride, Cl	chlorination of the aromatic ring	-121.1	-118.3	20.7
CP(C)c1oc(C#N)nc1NO + methane, C → hydrogen cyanide, C#N + Cc1nc(NO)c(P(C)C)o1	exchange of groups with methane	-7.5	-11.3	2.0
CP(C)c1oc(C#N)nc1NO + chlorine, ClCl → CP(CCl)c1oc(C#N)nc1NO + hydrogen chloride, Cl	chlorination of a saturated carbon	-109.7	-104.9	18.4
CP(C)c1oc(C#N)nc1NO + water, O → CP(C)c1oc(C(N)=O)nc1NO	addition of water to the C≡N bond	-102.7	-56.2	9.9